Conformers, calculated (gas phase, atoms numbered as in the SMILES, hydrogens last, ±0.1 kcal/mol):

**NCc1cccc2nnc3c(c12)CCCCC3**

conformer: shape | energy above the lowest (kcal/mol)
1: H18-N1-C2-C3 175°; N1-C2-C3-C4 -112° | 0.00
2: H18-N1-C2-C3 173°; N1-C2-C3-C4 82° | 0.76
3: H18-N1-C2-C3 176°; N1-C2-C3-C4 -16° | 1.13
4: H18-N1-C2-C3 55°; N1-C2-C3-C4 -92° | 1.82
5: H18-N1-C2-C3 173°; N1-C2-C3-C4 -95° | 2.06

**NCc1ccccc1[C@H](CS)c1ccccc1**

1: H18-N1-C2-C3 64°; N1-C2-C3-C4 73°; C7-C8-C9-C10 12°; C8-C9-C10-S11 169°; C9-C10-S11-H29 63° | 0.00
2: H18-N1-C2-C3 -61°; N1-C2-C3-C4 -94°; C7-C8-C9-C10 24°; C8-C9-C10-S11 166°; C9-C10-S11-H29 63° | 0.49
3: H18-N1-C2-C3 177°; N1-C2-C3-C4 -113°; C7-C8-C9-C10 77°; C8-C9-C10-S11 170°; C9-C10-S11-H29 -73° | 0.55
4: H18-N1-C2-C3 -64°; N1-C2-C3-C4 -82°; C7-C8-C9-C10 -107°; C8-C9-C10-S11 62°; C9-C10-S11-H29 -61° | 0.73
5: H18-N1-C2-C3 -53°; N1-C2-C3-C4 -95°; C7-C8-C9-C10 30°; C8-C9-C10-S11 61°; C9-C10-S11-H29 80° | 1.50

**NCc1ccccc1/C=N/[C@H]1CC[C@H]2[C@@H]1CC[C@@H]1CCCNS[C@H]12**

1: H25-N1-C2-C3 -66°; N1-C2-C3-C4 -103°; C7-C8-C9-N10 166°; C9-N10-C11-C12 124°; C13 on C14 axial; C11 on C15 equatorial; C19 on C18 equatorial; S23 on C24 equatorial; hydrogen bond N1-H···N10 2.24 Å | 0.00
2: H25-N1-C2-C3 66°; N1-C2-C3-C4 103°; C7-C8-C9-N10 -170°; C9-N10-C11-C12 119°; C13 on C14 axial; C11 on C15 equatorial; C19 on C18 equatorial; S23 on C24 equatorial; hydrogen bond N1-H···N10 2.27 Å | 0.14
3: H25-N1-C2-C3 -56°; N1-C2-C3-C4 112°; C7-C8-C9-N10 0°; C9-N10-C11-C12 119°; C13 on C14 axial; C11 on C15 equatorial; C19 on C18 equatorial; S23 on C24 equatorial | 1.73
4: H25-N1-C2-C3 54°; N1-C2-C3-C4 -101°; C7-C8-C9-N10 161°; C9-N10-C11-C12 122°; C13 on C14 axial; C11 on C15 equatorial; C19 on C18 equatorial; S23 on C24 equatorial; hydrogen bond N1-H···N10 2.25 Å | 3.18
5: H25-N1-C2-C3 53°; N1-C2-C3-C4 -101°; C7-C8-C9-N10 160°; C9-N10-C11-C12 120°; C13 on C14 axial; C11 on C15 equatorial; C19 on C18 equatorial; S23 on C24 equatorial; hydrogen bond N1-H···N10 2.25 Å | 3.20

**NCc1ccccc1/C=N/[C@H]1CC[C@H]2[C@@H]1CC[C@@H]1CCCNS[C@@H]12**

1: H25-N1-C2-C3 175°; N1-C2-C3-C4 -112°; C7-C8-C9-N10 1°; C9-N10-C11-C12 130° | 0.00
2: H25-N1-C2-C3 56°; N1-C2-C3-C4 -108°; C7-C8-C9-N10 18°; C9-N10-C11-C12 135° | 0.29
3: H25-N1-C2-C3 58°; N1-C2-C3-C4 -104°; C7-C8-C9-N10 30°; C9-N10-C11-C12 -171°; C13 on C14 axial; C11 on C15 equatorial; C19 on C18 equatorial; S23 on C24 axial | 0.81
4: H25-N1-C2-C3 173°; N1-C2-C3-C4 -111°; C7-C8-C9-N10 -5°; C9-N10-C11-C12 124°; C13 on C14 axial; C11 on C15 equatorial; C19 on C18 equatorial; S23 on C24 axial | 0.89
5: H25-N1-C2-C3 66°; N1-C2-C3-C4 101°; C7-C8-C9-N10 -162°; C9-N10-C11-C12 -115°; hydrogen bond N1-H···N10 2.26 Å | 1.84

**NCc1ccccc1/N=N/[C@@]1([C@H](O)Cl)C[C@H](O)C1**

1: H19-N1-C2-C3 57°; N1-C2-C3-C4 -107°; C7-C8-N9-N10 27°; N9-N10-C11-C12 160°; N10-C11-C12-O13 53°; hydrogen bond O13-H···N10 2.22 Å | 0.00
2: H19-N1-C2-C3 -66°; N1-C2-C3-C4 -106°; C7-C8-N9-N10 8°; N9-N10-C11-C12 -20°; N10-C11-C12-O13 61°; hydrogen bond O13-H···N9 1.97 Å | 0.27
3: H19-N1-C2-C3 171°; N1-C2-C3-C4 -10°; C7-C8-N9-N10 19°; N9-N10-C11-C12 -19°; N10-C11-C12-O13 60°; hydrogen bond O13-H···N9 1.94 Å | 1.38
4: H19-N1-C2-C3 175°; N1-C2-C3-C4 96°; C7-C8-N9-N10 3°; N9-N10-C11-C12 -21°; N10-C11-C12-O13 61°; hydrogen bond O13-H···N9 1.95 Å | 1.45
5: H19-N1-C2-C3 -172°; N1-C2-C3-C4 22°; C7-C8-N9-N10 27°; N9-N10-C11-C12 86°; N10-C11-C12-O13 179°; hydrogen bond O17-H···O13 2.07 Å | 3.70

**NCc1ccccc1OC(=O)c1cnccn1**

1: H18-N1-C2-C3 -62°; N1-C2-C3-C4 -115°; C7-C8-O9-C10 -71°; C8-O9-C10-O11 4°; O9-C10-C12-C13 -174° | 0.00
2: H18-N1-C2-C3 73°; N1-C2-C3-C4 116°; C7-C8-O9-C10 -35°; C8-O9-C10-O11 12°; O9-C10-C12-C13 -159° | 0.71
3: H18-N1-C2-C3 66°; N1-C2-C3-C4 111°; C7-C8-O9-C10 90°; C8-O9-C10-O11 -6°; O9-C10-C12-C13 171° | 1.15
4: H18-N1-C2-C3 58°; N1-C2-C3-C4 -143°; C7-C8-O9-C10 -128°; C8-O9-C10-O11 12°; O9-C10-C12-C13 175° | 1.27
5: H18-N1-C2-C3 88°; N1-C2-C3-C4 124°; C7-C8-O9-C10 -47°; C8-O9-C10-O11 10°; O9-C10-C12-C13 -160° | 1.71